Conformers (computed, isolated molecules, atoms numbered as in the SMILES, hydrogens last, ±0.4 kJ/mol):

**CCOc1ccccc1[C@H](C)[C@]1(C(C)=O)CCN[C@H](Cl)CC1**

| conformer | shape | relative energy (kJ/mol) |
| --- | --- | --- |
| 1 | C1-C2-O3-C4 170°; C2-O3-C4-C5 15°; C8-C9-C10-C11 37°; C9-C10-C12-C13 171°; C10-C12-C13-C14 65° | 0.0 |
| 2 | C1-C2-O3-C4 -77°; C2-O3-C4-C5 -8°; C8-C9-C10-C11 -132°; C9-C10-C12-C13 -59°; C10-C12-C13-C14 103° | 14.6 |
| 3 | C1-C2-O3-C4 -178°; C2-O3-C4-C5 -86°; C8-C9-C10-C11 41°; C9-C10-C12-C13 179°; C10-C12-C13-C14 -107° | 17.7 |
| 4 | C1-C2-O3-C4 79°; C2-O3-C4-C5 -97°; C8-C9-C10-C11 43°; C9-C10-C12-C13 179°; C10-C12-C13-C14 -107° | 22.3 |
| 5 | C1-C2-O3-C4 175°; C2-O3-C4-C5 9°; C8-C9-C10-C11 41°; C9-C10-C12-C13 -176°; C10-C12-C13-C14 49° | 23.3 |

**CCOc1ccccc1[C@H](C)[C@]1(C(C)=O)CCN[C@@H](Cl)CC1**

| conformer | shape | relative energy (kJ/mol) |
| --- | --- | --- |
| 1 | C1-C2-O3-C4 -173°; C2-O3-C4-C5 -10°; C8-C9-C10-C11 -116°; C9-C10-C12-C13 78°; C10-C12-C13-C14 74° | 0.0 |
| 2 | C1-C2-O3-C4 -179°; C2-O3-C4-C5 -5°; C8-C9-C10-C11 -127°; C9-C10-C12-C13 65°; C10-C12-C13-C14 -93° | 4.1 |
| 3 | C1-C2-O3-C4 -177°; C2-O3-C4-C5 -9°; C8-C9-C10-C11 -103°; C9-C10-C12-C13 81°; C10-C12-C13-C14 54° | 13.1 |
| 4 | C1-C2-O3-C4 80°; C2-O3-C4-C5 1°; C8-C9-C10-C11 45°; C9-C10-C12-C13 59°; C10-C12-C13-C14 -100° | 15.0 |
| 5 | C1-C2-O3-C4 167°; C2-O3-C4-C5 20°; C8-C9-C10-C11 53°; C9-C10-C12-C13 -47°; C10-C12-C13-C14 107° | 15.0 |

**CCOc1ccccc1[C@H](C)N**

| conformer | shape | relative energy (kJ/mol) |
| --- | --- | --- |
| 1 | C1-C2-O3-C4 178°; C2-O3-C4-C5 2°; C8-C9-C10-C11 97°; C9-C10-N12-H26 -66° | 0.0 |
| 2 | C1-C2-O3-C4 177°; C2-O3-C4-C5 4°; C8-C9-C10-C11 -112°; C9-C10-N12-H26 60° | 1.1 |
| 3 | C1-C2-O3-C4 -180°; C2-O3-C4-C5 0°; C8-C9-C10-C11 -110°; C9-C10-N12-H26 -176° | 5.8 |
| 4 | C1-C2-O3-C4 77°; C2-O3-C4-C5 5°; C8-C9-C10-C11 -113°; C9-C10-N12-H26 59° | 6.3 |

**CCOc1ccccc1[C@H](O)c1ccccc1**

| conformer | shape | relative energy (kJ/mol) |
| --- | --- | --- |
| 1 | C1-C2-O3-C4 -169°; C2-O3-C4-C5 -15°; C8-C9-C10-O11 -120°; C9-C10-O11-H28 -59°; C9-C10-C12-C13 -33° | 0.0 |
| 2 | C1-C2-O3-C4 179°; C2-O3-C4-C5 3°; C8-C9-C10-O11 117°; C9-C10-O11-H28 58°; C9-C10-C12-C13 -81° | 2.3 |
| 3 | C1-C2-O3-C4 -66°; C2-O3-C4-C5 -33°; C8-C9-C10-O11 -121°; C9-C10-O11-H28 -56°; C9-C10-C12-C13 -45° | 2.3 |
| 4 | C1-C2-O3-C4 175°; C2-O3-C4-C5 6°; C8-C9-C10-O11 14°; C9-C10-O11-H28 -169°; C9-C10-C12-C13 62° | 3.8 |

**CCOc1ccccc1C=O**

| conformer | shape | relative energy (kJ/mol) |
| --- | --- | --- |
| 1 | C1-C2-O3-C4 -180°; C2-O3-C4-C5 -1°; C8-C9-C10-O11 0° | 0.0 |
| 2 | C1-C2-O3-C4 -78°; C2-O3-C4-C5 -4°; C8-C9-C10-O11 0° | 5.0 |
| 3 | C1-C2-O3-C4 179°; C2-O3-C4-C5 0°; C8-C9-C10-O11 -180° | 11.0 |
| 4 | C1-C2-O3-C4 179°; C2-O3-C4-C5 -73°; C8-C9-C10-O11 1° | 11.6 |
| 5 | C1-C2-O3-C4 -179°; C2-O3-C4-C5 -90°; C8-C9-C10-O11 4° | 11.9 |

**CCOc1ccccc1CC(N)=O**

| conformer | shape | relative energy (kJ/mol) |
| --- | --- | --- |
| 1 | C1-C2-O3-C4 -177°; C2-O3-C4-C5 -6°; C8-C9-C10-C11 -92°; C9-C10-C11-N12 -76°; C10-C11-N12-H25 169° | 0.0 |
| 2 | C1-C2-O3-C4 -74°; C2-O3-C4-C5 -11°; C8-C9-C10-C11 -91°; C9-C10-C11-N12 -75°; C10-C11-N12-H25 12° | 4.8 |
| 3 | C1-C2-O3-C4 82°; C2-O3-C4-C5 -2°; C8-C9-C10-C11 -93°; C9-C10-C11-N12 -74°; C10-C11-N12-H25 171° | 5.4 |
| 4 | C1-C2-O3-C4 -175°; C2-O3-C4-C5 -70°; C8-C9-C10-C11 -94°; C9-C10-C11-N12 -74°; C10-C11-N12-H25 171° | 7.3 |